**Enthalpies of homolysis, computed (gas phase, 298.15 K, machine-learned potential, ±0.02 eV)**

CN(C)c1ccnc(Br)c1

{"bond": "C-H", "radicals_formed": "CN(C)c1[c]c(Br)ncc1 + hydrogen atom, [H]", "enthalpy_of_homolysis_ev": 4.902}
{"bond": "C-H", "radicals_formed": "CN(C)c1[c]cnc(Br)c1 + hydrogen atom, [H]", "enthalpy_of_homolysis_ev": 4.893}
{"bond": "C-H", "radicals_formed": "CN(C)c1c[c]nc(Br)c1 + hydrogen atom, [H]", "enthalpy_of_homolysis_ev": 4.688}
{"bond": "C-N", "radicals_formed": "C[N]C + Brc1c[c]ccn1", "enthalpy_of_homolysis_ev": 4.257}
{"bond": "C-H", "radicals_formed": "[CH2]N(C)c1ccnc(Br)c1 + hydrogen atom, [H]", "enthalpy_of_homolysis_ev": 3.950}
{"bond": "C-Br", "radicals_formed": "CN(C)c1c[c]ncc1 + bromine atom, [Br]", "enthalpy_of_homolysis_ev": 3.391}
{"bond": "C-N", "radicals_formed": "methyl radical, [CH3] + C[N]c1ccnc(Br)c1", "enthalpy_of_homolysis_ev": 3.283}

CN(C)c1ccnc(C(C)(C)C)c1

{"bond": "C-H", "radicals_formed": "CN(C)c1[c]cnc(C(C)(C)C)c1 + hydrogen atom, [H]", "enthalpy_of_homolysis_ev": 4.874}
{"bond": "C-H", "radicals_formed": "CN(C)c1[c]c(C(C)(C)C)ncc1 + hydrogen atom, [H]", "enthalpy_of_homolysis_ev": 4.784}
{"bond": "C-H", "radicals_formed": "CN(C)c1c[c]nc(C(C)(C)C)c1 + hydrogen atom, [H]", "enthalpy_of_homolysis_ev": 4.613}
{"bond": "C-H", "radicals_formed": "[CH2]C(C)(C)c1cc(N(C)C)ccn1 + hydrogen atom, [H]", "enthalpy_of_homolysis_ev": 4.426}
{"bond": "C-N", "radicals_formed": "C[N]C + CC(C)(C)c1c[c]ccn1", "enthalpy_of_homolysis_ev": 4.188}
{"bond": "C-C", "radicals_formed": "CN(C)c1c[c]ncc1 + tert-butyl radical, C[C](C)C", "enthalpy_of_homolysis_ev": 4.152}
{"bond": "C-H", "radicals_formed": "[CH2]N(C)c1ccnc(C(C)(C)C)c1 + hydrogen atom, [H]", "enthalpy_of_homolysis_ev": 3.933}
{"bond": "C-C", "radicals_formed": "C[C](C)c1cc(N(C)C)ccn1 + methyl radical, [CH3]", "enthalpy_of_homolysis_ev": 3.329}
{"bond": "C-N", "radicals_formed": "methyl radical, [CH3] + C[N]c1ccnc(C(C)(C)C)c1", "enthalpy_of_homolysis_ev": 3.220}

CN(C)c1ccnc(C(F)(F)F)c1

{"bond": "C-F", "radicals_formed": "CN(C)c1ccnc([C](F)F)c1 + fluorine atom, [F]", "enthalpy_of_homolysis_ev": 5.224}
{"bond": "C-H", "radicals_formed": "CN(C)c1[c]c(C(F)(F)F)ncc1 + hydrogen atom, [H]", "enthalpy_of_homolysis_ev": 4.903}
{"bond": "C-H", "radicals_formed": "CN(C)c1[c]cnc(C(F)(F)F)c1 + hydrogen atom, [H]", "enthalpy_of_homolysis_ev": 4.887}
{"bond": "C-H", "radicals_formed": "CN(C)c1c[c]nc(C(F)(F)F)c1 + hydrogen atom, [H]", "enthalpy_of_homolysis_ev": 4.681}
{"bond": "C-C", "radicals_formed": "CN(C)c1c[c]ncc1 + F[C](F)F", "enthalpy_of_homolysis_ev": 4.563}
{"bond": "C-N", "radicals_formed": "C[N]C + FC(F)(F)c1c[c]ccn1", "enthalpy_of_homolysis_ev": 4.285}
{"bond": "C-H", "radicals_formed": "[CH2]N(C)c1ccnc(C(F)(F)F)c1 + hydrogen atom, [H]", "enthalpy_of_homolysis_ev": 3.958}
{"bond": "C-N", "radicals_formed": "methyl radical, [CH3] + C[N]c1ccnc(C(F)(F)F)c1", "enthalpy_of_homolysis_ev": 3.294}

CN(C)c1ccnc(Cl)c1

{"bond": "C-H", "radicals_formed": "CN(C)c1[c]c(Cl)ncc1 + hydrogen atom, [H]", "enthalpy_of_homolysis_ev": 4.914}
{"bond": "C-H", "radicals_formed": "CN(C)c1[c]cnc(Cl)c1 + hydrogen atom, [H]", "enthalpy_of_homolysis_ev": 4.898}
{"bond": "C-H", "radicals_formed": "CN(C)c1c[c]nc(Cl)c1 + hydrogen atom, [H]", "enthalpy_of_homolysis_ev": 4.687}
{"bond": "C-N", "radicals_formed": "C[N]C + Clc1c[c]ccn1", "enthalpy_of_homolysis_ev": 4.260}
{"bond": "C-Cl", "radicals_formed": "CN(C)c1c[c]ncc1 + chlorine atom, [Cl]", "enthalpy_of_homolysis_ev": 4.052}
{"bond": "C-H", "radicals_formed": "[CH2]N(C)c1ccnc(Cl)c1 + hydrogen atom, [H]", "enthalpy_of_homolysis_ev": 3.950}
{"bond": "C-N", "radicals_formed": "methyl radical, [CH3] + C[N]c1ccnc(Cl)c1", "enthalpy_of_homolysis_ev": 3.283}

CN(C)c1ccnc(N)c1

{"bond": "C-H", "radicals_formed": "CN(C)c1[c]cnc(N)c1 + hydrogen atom, [H]", "enthalpy_of_homolysis_ev": 4.906}
{"bond": "C-H", "radicals_formed": "CN(C)c1[c]c(N)ncc1 + hydrogen atom, [H]", "enthalpy_of_homolysis_ev": 4.860}
{"bond": "C-H", "radicals_formed": "CN(C)c1c[c]nc(N)c1 + hydrogen atom, [H]", "enthalpy_of_homolysis_ev": 4.655}
{"bond": "C-N", "radicals_formed": "CN(C)c1c[c]ncc1 + amino radical, [NH2]", "enthalpy_of_homolysis_ev": 4.535}
{"bond": "C-N", "radicals_formed": "C[N]C + Nc1c[c]ccn1", "enthalpy_of_homolysis_ev": 4.194}
{"bond": "N-H", "radicals_formed": "CN(C)c1ccnc([NH])c1 + hydrogen atom, [H]", "enthalpy_of_homolysis_ev": 4.117}
{"bond": "C-H", "radicals_formed": "[CH2]N(C)c1ccnc(N)c1 + hydrogen atom, [H]", "enthalpy_of_homolysis_ev": 3.932}
{"bond": "C-N", "radicals_formed": "methyl radical, [CH3] + C[N]c1ccnc(N)c1", "enthalpy_of_homolysis_ev": 3.230}

CN(C)c1ccnc(S(C)(=O)=O)c1

{"bond": "C-H", "radicals_formed": "CN(C)c1[c]c(S(C)(=O)=O)ncc1 + hydrogen atom, [H]", "enthalpy_of_homolysis_ev": 4.960}
{"bond": "C-H", "radicals_formed": "CN(C)c1[c]cnc(S(C)(=O)=O)c1 + hydrogen atom, [H]", "enthalpy_of_homolysis_ev": 4.891}
{"bond": "C-H", "radicals_formed": "CN(C)c1c[c]nc(S(C)(=O)=O)c1 + hydrogen atom, [H]", "enthalpy_of_homolysis_ev": 4.697}
{"bond": "C-H", "radicals_formed": "[CH2]S(=O)(=O)c1cc(N(C)C)ccn1 + hydrogen atom, [H]", "enthalpy_of_homolysis_ev": 4.540}
{"bond": "C-N", "radicals_formed": "C[N]C + CS(=O)(=O)c1c[c]ccn1", "enthalpy_of_homolysis_ev": 4.314}
{"bond": "C-H", "radicals_formed": "[CH2]N(C)c1ccnc(S(C)(=O)=O)c1 + hydrogen atom, [H]", "enthalpy_of_homolysis_ev": 3.950}
{"bond": "C-S", "radicals_formed": "CN(C)c1c[c]ncc1 + C[S](=O)=O", "enthalpy_of_homolysis_ev": 3.397}
{"bond": "C-N", "radicals_formed": "methyl radical, [CH3] + C[N]c1ccnc(S(C)(=O)=O)c1", "enthalpy_of_homolysis_ev": 3.319}
{"bond": "C-S", "radicals_formed": "CN(C)c1ccnc([S](=O)=O)c1 + methyl radical, [CH3]", "enthalpy_of_homolysis_ev": 3.164}

COC(=O)c1cc(C#N)ccn1

{"bond": "C-C", "radicals_formed": "COC(=O)c1c[c]ccn1 + [C]#N", "enthalpy_of_homolysis_ev": 5.656}
{"bond": "C-H", "radicals_formed": "COC(=O)c1[c]c(C#N)ccn1 + hydrogen atom, [H]", "enthalpy_of_homolysis_ev": 5.058}
{"bond": "C-H", "radicals_formed": "COC(=O)c1cc(C#N)[c]cn1 + hydrogen atom, [H]", "enthalpy_of_homolysis_ev": 5.004}
{"bond": "C-H", "radicals_formed": "COC(=O)c1cc(C#N)c[c]n1 + hydrogen atom, [H]", "enthalpy_of_homolysis_ev": 4.696}
{"bond": "C-O", "radicals_formed": "methoxy radical, C[O] + N#Cc1ccnc([C]=O)c1", "enthalpy_of_homolysis_ev": 4.398}
{"bond": "C-C", "radicals_formed": "CO[C]=O + N#Cc1c[c]ncc1", "enthalpy_of_homolysis_ev": 4.342}
{"bond": "C-H", "radicals_formed": "[CH2]OC(=O)c1cc(C#N)ccn1 + hydrogen atom, [H]", "enthalpy_of_homolysis_ev": 4.311}
{"bond": "C-O", "radicals_formed": "methyl radical, [CH3] + N#Cc1ccnc(C([O])=O)c1", "enthalpy_of_homolysis_ev": 3.854}

COC(=O)c1cc(C(=O)O)ccn1

{"bond": "C-H", "radicals_formed": "COC(=O)c1[c]c(C(=O)O)ccn1 + hydrogen atom, [H]", "enthalpy_of_homolysis_ev": 5.037}
{"bond": "C-H", "radicals_formed": "COC(=O)c1cc(C(=O)O)[c]cn1 + hydrogen atom, [H]", "enthalpy_of_homolysis_ev": 4.992}
{"bond": "O-H", "radicals_formed": "COC(=O)c1cc(C([O])=O)ccn1 + hydrogen atom, [H]", "enthalpy_of_homolysis_ev": 4.804}
{"bond": "C-O", "radicals_formed": "COC(=O)c1cc([C]=O)ccn1 + hydroxyl radical, [OH]", "enthalpy_of_homolysis_ev": 4.792}
{"bond": "C-H", "radicals_formed": "COC(=O)c1cc(C(=O)O)c[c]n1 + hydrogen atom, [H]", "enthalpy_of_homolysis_ev": 4.691}
{"bond": "C-C", "radicals_formed": "COC(=O)c1c[c]ccn1 + O=[C]O", "enthalpy_of_homolysis_ev": 4.532}
{"bond": "C-O", "radicals_formed": "methoxy radical, C[O] + O=[C]c1cc(C(=O)O)ccn1", "enthalpy_of_homolysis_ev": 4.374}
{"bond": "C-C", "radicals_formed": "CO[C]=O + O=C(O)c1c[c]ncc1", "enthalpy_of_homolysis_ev": 4.347}
{"bond": "C-H", "radicals_formed": "[CH2]OC(=O)c1cc(C(=O)O)ccn1 + hydrogen atom, [H]", "enthalpy_of_homolysis_ev": 4.304}
{"bond": "C-O", "radicals_formed": "methyl radical, [CH3] + [O]C(=O)c1cc(C(=O)O)ccn1", "enthalpy_of_homolysis_ev": 3.818}